## Calculated conformers of C[S@](=O)C[C@@H](O)F (isolated molecules, atoms numbered as in the SMILES, hydrogens last, from a machine-learned potential, ±0.4 kJ/mol)

conformer	shape	relative energy (kJ/mol)
1	C1-S2-C4-C5 166°; S2-C4-C5-O6 -65°; C4-C5-O6-H14 41°; hydrogen bond O6-H···O3 1.88 Å	0.0
2	C1-S2-C4-C5 171°; S2-C4-C5-O6 69°; C4-C5-O6-H14 -167°	12.0
3	C1-S2-C4-C5 90°; S2-C4-C5-O6 -35°; C4-C5-O6-H14 57°; hydrogen bond O6-H···O3 1.83 Å	12.2
4	C1-S2-C4-C5 69°; S2-C4-C5-O6 160°; C4-C5-O6-H14 -170°	13.8